# Conformers (calculated, isolated molecules, atoms numbered as in the SMILES, hydrogens last, machine-learned potential, ±0.4 kJ/mol)

## Cc1ncc(O)nc1[C@@H](SCC#N)C(F)(F)F

conformer: shape, energy above the lowest (kJ/mol)
- 1: C4-C5-O6-H22 180°; N7-C8-C9-S10 -46°; C8-C9-S10-C11 -152°; C9-S10-C11-C12 53°; C8-C9-C14-F15 59°, 0.0
- 2: C4-C5-O6-H22 180°; N7-C8-C9-S10 -81°; C8-C9-S10-C11 -157°; C9-S10-C11-C12 54°; C8-C9-C14-F15 -71°, 2.6
- 3: C4-C5-O6-H22 178°; N7-C8-C9-S10 -93°; C8-C9-S10-C11 56°; C9-S10-C11-C12 -168°; C8-C9-C14-F15 47°, 9.7
- 4: C4-C5-O6-H22 178°; N7-C8-C9-S10 -93°; C8-C9-S10-C11 49°; C9-S10-C11-C12 177°; C8-C9-C14-F15 48°, 9.8
- 5: C4-C5-O6-H22 177°; N7-C8-C9-S10 -91°; C8-C9-S10-C11 58°; C9-S10-C11-C12 102°; C8-C9-C14-F15 166°, 10.9

## N#CCBCC(F)F

- 1: C2-C3-B4-C5 0°; C3-B4-C5-C6 -180°; B4-C5-C6-F7 58°, 0.0
- 2: C2-C3-B4-C5 180°; C3-B4-C5-C6 0°; B4-C5-C6-F7 -59°, 2.8
- 3: C2-C3-B4-C5 -167°; C3-B4-C5-C6 3°; B4-C5-C6-F7 -176°, 5.9

## CO/C=C/C=N\CC#N

- 1: C1-O2-C3-C4 -1°; C3-C4-C5-N6 180°; C5-N6-C7-C8 65°, 0.0
- 2: C1-O2-C3-C4 0°; C3-C4-C5-N6 -180°; C5-N6-C7-C8 -180°, 5.5
- 3: C1-O2-C3-C4 -174°; C3-C4-C5-N6 180°; C5-N6-C7-C8 70°, 11.0
- 4: C1-O2-C3-C4 178°; C3-C4-C5-N6 179°; C5-N6-C7-C8 -178°, 13.5
- 5: C1-O2-C3-C4 -2°; C3-C4-C5-N6 -41°; C5-N6-C7-C8 95°, 18.7